Electron affinities of radicals, calculated (gas phase, 298.15 K, machine-learned potential, ±0.5 kcal/mol):

| radical | anion | electron affinity (kcal/mol) |
| --- | --- | --- |
| C=CCOC(=O)[CH]C(=O)OC | C=CCOC(=O)[CH-]C(=O)OC | 63.9 |